## Isomers (calculated, gas phase, 298.15 K, ±1.3 kJ/mol)

### C8H12O4S

{"isomer": "CC(=O)CC(=O)/C=C/[C@H](O)[S@@](C)=O", "delta_h_relative_to_the_lowest_isomer_listed_kj_per_mol": 0.0}
{"isomer": "CC(=O)CC(=O)/C=C\\[C@H](O)[S@](C)=O", "delta_h_relative_to_the_lowest_isomer_listed_kj_per_mol": 4.7}
{"isomer": "CC(=O)CC(=O)/C=C/[C@H](O)[S@](C)=O", "delta_h_relative_to_the_lowest_isomer_listed_kj_per_mol": 7.2}
{"isomer": "CC(=O)CC(=O)/C=C\\[C@H](O)[S@@](C)=O", "delta_h_relative_to_the_lowest_isomer_listed_kj_per_mol": 10.4}

### C8H13F5N4O4

{"isomer": "C[C@](/C=N/O)(CF)N(N)[C@@H]1O[C@@H](F)[C@](N)(OC(F)(F)F)O1", "delta_h_relative_to_the_lowest_isomer_listed_kj_per_mol": 0.0}
{"isomer": "C[C@](/C=N/O)(CF)N(N)[C@H]1O[C@H](F)[C@](N)(OC(F)(F)F)O1", "delta_h_relative_to_the_lowest_isomer_listed_kj_per_mol": 8.0}
{"isomer": "C[C@](/C=N/O)(CF)N(N)[C@H]1O[C@@H](F)[C@@](N)(OC(F)(F)F)O1", "delta_h_relative_to_the_lowest_isomer_listed_kj_per_mol": 9.0}
{"isomer": "C[C@](/C=N\\O)(CF)N(N)[C@H]1O[C@H](F)[C@](N)(OC(F)(F)F)O1", "delta_h_relative_to_the_lowest_isomer_listed_kj_per_mol": 22.4}

### C4H3FO

{"isomer": "Fc1ccco1", "delta_h_relative_to_the_lowest_isomer_listed_kj_per_mol": 0.0}
{"isomer": "C#CCC(=O)F", "delta_h_relative_to_the_lowest_isomer_listed_kj_per_mol": 47.1}
{"isomer": "O=C=C/C=C\\F", "delta_h_relative_to_the_lowest_isomer_listed_kj_per_mol": 53.7}
{"isomer": "O=CC=C=CF", "delta_h_relative_to_the_lowest_isomer_listed_kj_per_mol": 129.5}
{"isomer": "C#CC(=O)CF", "delta_h_relative_to_the_lowest_isomer_listed_kj_per_mol": 131.8}
{"isomer": "O=CCC#CF", "delta_h_relative_to_the_lowest_isomer_listed_kj_per_mol": 194.5}

### C4H6FNO2

{"isomer": "N#CCCC(O)(O)F", "delta_h_relative_to_the_lowest_isomer_listed_kj_per_mol": 0.0}
{"isomer": "N[C@H](O)/C=C/C(=O)F", "delta_h_relative_to_the_lowest_isomer_listed_kj_per_mol": 56.9}
{"isomer": "CC(=O)O/N=C\\CF", "delta_h_relative_to_the_lowest_isomer_listed_kj_per_mol": 196.1}
{"isomer": "O=C(O)N(F)C1CC1", "delta_h_relative_to_the_lowest_isomer_listed_kj_per_mol": 265.2}

### C4H9NO2

{"isomer": "C[C@H](N)CC(=O)O", "delta_h_relative_to_the_lowest_isomer_listed_kj_per_mol": 0.0}
{"isomer": "CCOC(=O)CN", "delta_h_relative_to_the_lowest_isomer_listed_kj_per_mol": 49.3}
{"isomer": "N[C@H]1CO[C@@H](O)C1", "delta_h_relative_to_the_lowest_isomer_listed_kj_per_mol": 90.8}
{"isomer": "OCC/C=N/CO", "delta_h_relative_to_the_lowest_isomer_listed_kj_per_mol": 147.2}
{"isomer": "C/C(CCO)=N\\O", "delta_h_relative_to_the_lowest_isomer_listed_kj_per_mol": 215.8}
{"isomer": "CO[C@H]1O[C@@H]1CN", "delta_h_relative_to_the_lowest_isomer_listed_kj_per_mol": 229.9}

### C11H12FNO

{"isomer": "C=C(CF)CO/C=C\\c1ccncc1", "delta_h_relative_to_the_lowest_isomer_listed_kj_per_mol": 0.0}
{"isomer": "C=C(CF)CO/C=C/c1ccncc1", "delta_h_relative_to_the_lowest_isomer_listed_kj_per_mol": 0.8}